# Proton affinities (calculated, gas phase, 298.15 K, from a machine-learned potential, ±0.5 kcal/mol)

## C#Cc1ncccc1SC

ion formed: atom; proton affinity (kcal/mol)
C#Cc1[nH+]cccc1SC: N; 227.3
C#Cc1ncccc1[SH+]C: S; 199.8

## 2-isopropenylpyridine, C=C(C)c1ccccn1

C=C(C)c1cccc[nH+]1: N; 227.4

## C=C(C)c1cccnc1C(=O)O

C=C(C)c1ccc[nH+]c1C(=O)O: N; 221.0
C=C(C)c1cccnc1C(O)=[OH+]: O; 208.5